# Calculated effects of one substituent (gas phase, 298.15 K, ±0.02 eV)

## Bond dissociation enthalpy

{"substituent": "isopropyl", "molecule": "CC(C)c1cccc(OCC(C)(C)C)c1", "product": "CC(C)c1[c]ccc(OCC(C)(C)C)c1 + [H]", "bond_dissociation_enthalpy_ev": 4.900}
{"substituent": "carboxy", "molecule": "CC(C)(C)COc1cccc(C(=O)O)c1", "product": "CC(C)(C)COc1cc[c]c(C(=O)O)c1 + [H]", "bond_dissociation_enthalpy_ev": 4.977}
{"substituent": "aminomethyl", "molecule": "CC(C)(C)COc1cccc(CN)c1", "product": "CC(C)(C)COc1cc[c]c(CN)c1 + [H]", "bond_dissociation_enthalpy_ev": 4.924}
{"substituent": "cyclopropyl", "molecule": "CC(C)(C)COc1cccc(C2CC2)c1", "product": "CC(C)(C)COc1cc[c]c(C2CC2)c1 + [H]", "bond_dissociation_enthalpy_ev": 4.902}
{"substituent": "cyano", "molecule": "CC(C)(C)COc1cccc(C#N)c1", "product": "CC(C)(C)COc1cc[c]c(C#N)c1 + [H]", "bond_dissociation_enthalpy_ev": 5.007}
{"substituent": "nitro", "molecule": "CC(C)(C)COc1cccc([N+](=O)[O-])c1", "product": "CC(C)(C)COc1cc[c]c([N+](=O)[O-])c1 + [H]", "bond_dissociation_enthalpy_ev": 5.048}
{"substituent": "carbamoyl", "molecule": "CC(C)(C)COc1cccc(C(N)=O)c1", "product": "CC(C)(C)COc1cc[c]c(C(N)=O)c1 + [H]", "bond_dissociation_enthalpy_ev": 4.848}
{"substituent": "ethyl", "molecule": "CCc1cccc(OCC(C)(C)C)c1", "product": "CCc1[c]ccc(OCC(C)(C)C)c1 + [H]", "bond_dissociation_enthalpy_ev": 4.921}
{"substituent": "fluoro", "molecule": "CC(C)(C)COc1cccc(F)c1", "product": "CC(C)(C)COc1cc[c]c(F)c1 + [H]", "bond_dissociation_enthalpy_ev": 5.038}
{"substituent": "tert-butyl", "molecule": "CC(C)(C)COc1cccc(C(C)(C)C)c1", "product": "CC(C)(C)COc1cc[c]c(C(C)(C)C)c1 + [H]", "bond_dissociation_enthalpy_ev": 4.872}
{"substituent": "methoxy", "molecule": "COc1cccc(OCC(C)(C)C)c1", "product": "COc1[c]ccc(OCC(C)(C)C)c1 + [H]", "bond_dissociation_enthalpy_ev": 4.927}
{"substituent": "vinyl", "molecule": "C=Cc1cccc(OCC(C)(C)C)c1", "product": "C=Cc1[c]ccc(OCC(C)(C)C)c1 + [H]", "bond_dissociation_enthalpy_ev": 4.912}

{"substituent": "tert-butyl", "molecule": "CC(C)(C)c1nc(CN)c[nH]1", "product": "CC(C)(C)C1=NC(CN)=C[N]1 + [H]", "bond_dissociation_enthalpy_ev": 3.961}
{"substituent": "bromo", "molecule": "NCc1c[nH]c(Br)n1", "product": "NCC1=C[N]C(Br)=N1 + [H]", "bond_dissociation_enthalpy_ev": 3.949}
{"substituent": "carboxy", "molecule": "NCc1c[nH]c(C(=O)O)n1", "product": "NCC1=C[N]C(C(=O)O)=N1 + [H]", "bond_dissociation_enthalpy_ev": 4.366}
{"substituent": "ethynyl", "molecule": "C#Cc1nc(CN)c[nH]1", "product": "C#CC1=NC(CN)=C[N]1 + [H]", "bond_dissociation_enthalpy_ev": 3.967}
{"substituent": "methoxycarbonyl", "molecule": "COC(=O)c1nc(CN)c[nH]1", "product": "COC(=O)C1=NC(CN)=C[N]1 + [H]", "bond_dissociation_enthalpy_ev": 4.308}
{"substituent": "cyclopropyl", "molecule": "NCc1c[nH]c(C2CC2)n1", "product": "NCC1=C[N]C(C2CC2)=N1 + [H]", "bond_dissociation_enthalpy_ev": 3.856}
{"substituent": "aminomethyl", "molecule": "NCc1c[nH]c(CN)n1", "product": "NCC1=C[N]C(CN)=N1 + [H]", "bond_dissociation_enthalpy_ev": 4.061}
{"substituent": "chloro", "molecule": "NCc1c[nH]c(Cl)n1", "product": "NCC1=C[N]C(Cl)=N1 + [H]", "bond_dissociation_enthalpy_ev": 3.921}
{"substituent": "acetamido", "molecule": "CC(=O)Nc1nc(CN)c[nH]1", "product": "CC(=O)NC1=NC(CN)=C[N]1 + [H]", "bond_dissociation_enthalpy_ev": 3.860}
{"substituent": "fluoro", "molecule": "NCc1c[nH]c(F)n1", "product": "NCC1=C[N]C(F)=N1 + [H]", "bond_dissociation_enthalpy_ev": 3.826}
{"substituent": "hydroxymethyl", "molecule": "NCc1c[nH]c(CO)n1", "product": "NCC1=C[N]C(CO)=N1 + [H]", "bond_dissociation_enthalpy_ev": 3.976}
{"substituent": "phenyl", "molecule": "NCc1c[nH]c(-c2ccccc2)n1", "product": "NCC1=C[N]C(c2ccccc2)=N1 + [H]", "bond_dissociation_enthalpy_ev": 3.777}

## Proton affinity

{"substituent": "amino", "molecule": "COP(=O)(OC)OCC(=O)NCN", "product": "COP(=O)(OC)OCC(=[OH+])NCN", "proton_affinity_ev": 9.769}
{"substituent": "methoxycarbonyl", "molecule": "COC(=O)CNC(=O)COP(=O)(OC)OC", "product": "COC(=O)CNC(=[OH+])COP(=O)(OC)OC", "proton_affinity_ev": 9.752}
{"substituent": "chloro", "molecule": "COP(=O)(OC)OCC(=O)NCCl", "product": "COP(=O)(OC)OCC(=[OH+])NCCl", "proton_affinity_ev": 9.552}
{"substituent": "methyl", "molecule": "CCNC(=O)COP(=O)(OC)OC", "product": "CCNC(=[OH+])COP(=O)(OC)OC", "proton_affinity_ev": 9.764}
{"substituent": "bromo", "molecule": "COP(=O)(OC)OCC(=O)NCBr", "product": "COP(=O)(OC)OCC(=[OH+])NCBr", "proton_affinity_ev": 9.431}
{"substituent": "H", "molecule": "CNC(=O)COP(=O)(OC)OC", "product": "CNC(=[OH+])COP(=O)(OC)OC", "proton_affinity_ev": 9.731}
{"substituent": "trifluoromethyl", "molecule": "COP(=O)(OC)OCC(=O)NCC(F)(F)F", "product": "COP(=O)(OC)OCC(=[OH+])NCC(F)(F)F", "proton_affinity_ev": 9.464}